Enthalpies of homolysis, calculated (gas phase, 298.15 K, ±0.02 eV)

O=c1cc(CO)oc2ccccc12:

bond: radicals formed; enthalpy of homolysis (eV)
C-H: O=c1[c]c(CO)oc2ccccc12 + [H] (hydrogen atom); 5.067
C-H: O=c1cc(CO)oc2ccc[c]c12 + [H] (hydrogen atom); 5.004
C-H: O=c1cc(CO)oc2[c]cccc12 + [H] (hydrogen atom); 4.995
C-H: O=c1cc(CO)oc2cc[c]cc12 + [H] (hydrogen atom); 4.924
C-H: O=c1cc(CO)oc2c[c]ccc12 + [H] (hydrogen atom); 4.904
O-H: [O]Cc1cc(=O)c2ccccc2o1 + [H] (hydrogen atom); 4.591
C-C: O=c1c[c]oc2ccccc12 + [CH2]O; 4.386
C-O: [CH2]c1cc(=O)c2ccccc2o1 + [OH] (hydroxyl radical); 3.498
C-H: O=c1cc([CH]O)oc2ccccc12 + [H] (hydrogen atom); 3.482

C#CN1CCC(S)CC1=O:

C-H: [C]#CN1CCC(S)CC1=O + [H] (hydrogen atom); 5.381
C-N: [C]#C + O=C1CC(S)CC[N]1; 5.274
C-H: C#CN1C[CH]C(S)CC1=O + [H] (hydrogen atom); 4.321
C-H: C#CN1[CH]CC(S)CC1=O + [H] (hydrogen atom); 4.050
C-H: C#CN1CC[C](S)CC1=O + [H] (hydrogen atom); 4.035
C-H: C#CN1CCC(S)[CH]C1=O + [H] (hydrogen atom); 4.016
S-H: C#CN1CCC([S])CC1=O + [H] (hydrogen atom); 3.818
C-S: C#CN1CC[CH]CC1=O + [SH] (sulfanyl radical); 3.175

O=C(CC(F)(F)F)NC[N+](=O)[O-]:

C-F: O=C(C[C](F)F)NC[N+](=O)[O-] + [F] (fluorine atom); 5.478
N-H: O=C(CC(F)(F)F)[N]C[N+](=O)[O-] + [H] (hydrogen atom); 4.872
C-H: O=C([CH]C(F)(F)F)NC[N+](=O)[O-] + [H] (hydrogen atom); 4.355
C-N: [NH]C(=O)CC(F)(F)F + [CH2][N+](=O)[O-]; 4.243
C-N: O=[C]CC(F)(F)F + [NH]C[N+](=O)[O-]; 4.196
C-C: [CH2]C(=O)NC[N+](=O)[O-] + F[C](F)F; 4.084
C-C: O=[C]NC[N+](=O)[O-] + [CH2]C(F)(F)F; 3.907
C-H: O=C(CC(F)(F)F)N[CH][N+](=O)[O-] + [H] (hydrogen atom); 3.880
C-N: [CH2]NC(=O)CC(F)(F)F + O=[N+][O-]; 2.379

COCOCOCCl:

C-H: COCO[CH]OCCl + [H] (hydrogen atom); 4.350
C-H: CO[CH]OCOCCl + [H] (hydrogen atom); 4.260
C-H: COCOCO[CH]Cl + [H] (hydrogen atom); 4.260
C-H: [CH2]OCOCOCCl + [H] (hydrogen atom); 4.232
C-O: C[O] (methoxy radical) + [CH2]OCOCCl; 3.881
C-O: COC[O] + [CH2]OCCl; 3.867
C-O: [CH2]OCOC + [O]CCl; 3.853
C-O: [CH2]OC + [O]COCCl; 3.800
C-O: COCOC[O] + [CH2]Cl; 3.688
C-Cl: [CH2]OCOCOC + [Cl] (chlorine atom); 3.629
C-O: [CH3] (methyl radical) + [O]COCOCCl; 3.613